## Isomers, computed (isolated molecules, 298.15 K)

### C5H11BN2O2 (±1.9 kJ/mol)

isomer                   ΔH relative to the lowest isomer listed (kJ/mol)
C=C[C@@H](N)N/C=C\B(O)O  0.0
CC(=O)NBCNC(C)=O         37.8

### C13H20 (±2 kJ/mol)

isomer                 ΔH relative to the lowest isomer listed (kJ/mol)
CCC(C)(C)CCc1ccccc1    0.0
CC(C)C(C)(C)Cc1ccccc1  1.2

### C7H6N2OS (±2 kJ/mol)

isomer               ΔH relative to the lowest isomer listed (kJ/mol)
Nc1nsc2c(O)cccc12    0.0
C#Cc1csc(NC(C)=O)n1  153.0
C#Cn1cnc(C=O)c1SC    288.0

### C6H8BrN (±0.8 kJ/mol)

isomer                  ΔH relative to the lowest isomer listed (kJ/mol)
N#C[C@@H]1CCC[C@H]1Br   0.0
N#C[C@@H]1CCC[C@@H]1Br  4.0